Bonds broken and formed, computed (isolated molecules, 298.15 K, bond dissociation enthalpies in kcal/mol, ±0.5 kcal/mol)

Cc1ccc(F)s1 + Br → Fc1ccc(Br)s1 + C; broken C-C in Cc1ccc(F)s1 108.6, Br-H in Br 87.2; formed C-Br in Fc1ccc(Br)s1 83.3, C-H in C 104.7; ΔH 195.8 - 188.0 = 7.8 kcal/mol

COC1CC(Br)C(=O)O1 + C → CC1CC(Br)C(=O)O1 + CO; broken C-O in COC1CC(Br)C(=O)O1 92.2, C-H in C 104.7; formed C-C in CC1CC(Br)C(=O)O1 91.4, O-H in CO 104.7; ΔH 196.9 - 196.1 = 0.8 kcal/mol